## Computed isomers (gas phase, 298.15 K, ±0.9 kJ/mol)

### C7H12O2

{"isomer": "CCC/C=C\\C(=O)OC", "relative_enthalpy_kj_per_mol": 6.9}
{"isomer": "CCC/C=C/C(=O)OC", "relative_enthalpy_kj_per_mol": 0.0}

### C5H9NO3

{"isomer": "NC(=O)/C=C\\[C@@H](O)CO", "relative_enthalpy_kj_per_mol": 0.0}
{"isomer": "NC(=O)/C=C/[C@@H](O)CO", "relative_enthalpy_kj_per_mol": 4.7}

### C12H19N5O3

{"isomer": "C[C@@H]1N[C@@H](C(=O)[C@@H](O)c2ccnnc2)CC[C@H](NN)O1", "relative_enthalpy_kj_per_mol": 0.0}
{"isomer": "C[C@@H]1N[C@@H](C(=O)[C@H](O)c2ccnnc2)CC[C@@H](NN)O1", "relative_enthalpy_kj_per_mol": 8.3}
{"isomer": "C[C@@H]1N[C@@H](C(=O)[C@@H](O)c2ccnnc2)CC[C@@H](NN)O1", "relative_enthalpy_kj_per_mol": 22.2}
{"isomer": "C[C@@H]1N[C@H](C(=O)[C@@H](O)c2ccnnc2)CC[C@@H](NN)O1", "relative_enthalpy_kj_per_mol": 8.4}

### C15H28N2O3S3

{"isomer": "O=S(=O)(N[C@@H]1COCS[C@@H]2CSCC[C@@H]12)[C@H]1CCCCCCN1", "relative_enthalpy_kj_per_mol": 4.0}
{"isomer": "O=S(=O)(N[C@@H]1COCS[C@@H]2CSCC[C@@H]12)[C@@H]1CCCCCCN1", "relative_enthalpy_kj_per_mol": 0.0}
{"isomer": "O=S(=O)(N[C@@H]1COCS[C@@H]2CSCC[C@H]12)[C@@H]1CCCCCCN1", "relative_enthalpy_kj_per_mol": 19.8}
{"isomer": "O=S(=O)(N[C@@H]1COCS[C@@H]2CSCC[C@H]12)[C@H]1CCCCCCN1", "relative_enthalpy_kj_per_mol": 24.3}

### C8H17O5P

{"isomer": "COP(=O)(OC)O[C@@H]1CCC[C@@H](O)C1", "relative_enthalpy_kj_per_mol": 4.5}
{"isomer": "COP(=O)(OC)O[C@@H]1CCC[C@H](O)C1", "relative_enthalpy_kj_per_mol": 0.0}

### C4H5FN2

{"isomer": "N#C[C@@H]1C[N@]1CF", "relative_enthalpy_kj_per_mol": 8.8}
{"isomer": "N#C[C@@H]1C[N@@]1CF", "relative_enthalpy_kj_per_mol": 0.0}

### C20H24ClNO2

{"isomer": "CC[N@@]1[C@H](C(=O)Oc2cc3c(Cl)cccc3cc2C)[C@@H]1C(C)(C)C", "relative_enthalpy_kj_per_mol": 9.0}
{"isomer": "CC[N@@]1[C@H](C(=O)Oc2cc3c(Cl)cccc3cc2C)[C@H]1C(C)(C)C", "relative_enthalpy_kj_per_mol": 26.4}
{"isomer": "CC[N@]1[C@H](C(=O)Oc2cc3c(Cl)cccc3cc2C)[C@@H]1C(C)(C)C", "relative_enthalpy_kj_per_mol": 45.0}
{"isomer": "CC[N@@]1[C@@H](C(=O)Oc2cc3c(Cl)cccc3cc2C)[C@@H]1C(C)(C)C", "relative_enthalpy_kj_per_mol": 0.0}

### C5H5N3

{"isomer": "C#CC/C=C\\N=[N+]=[N-]", "relative_enthalpy_kj_per_mol": 1.4}
{"isomer": "C#CC/C=C/N=[N+]=[N-]", "relative_enthalpy_kj_per_mol": 0.0}